Conformers (computed, isolated molecules, atoms numbered as in the SMILES, hydrogens last, machine-learned potential, ±0.004 eV)

**OC[C@H]1C[C@H]1/C=C/CCl**

{"conformer": "1", "shape": "H10-O1-C2-C3 -179°; O1-C2-C3-C4 -151°; C4-C5-C6-C7 -19°; C6-C7-C8-Cl9 -115°", "delta_e_ev": 0.000}
{"conformer": "2", "shape": "H10-O1-C2-C3 -56°; O1-C2-C3-C4 81°; C4-C5-C6-C7 -24°; C6-C7-C8-Cl9 -117°", "delta_e_ev": 0.023}
{"conformer": "3", "shape": "H10-O1-C2-C3 -52°; O1-C2-C3-C4 82°; C4-C5-C6-C7 -22°; C6-C7-C8-Cl9 118°", "delta_e_ev": 0.035}
{"conformer": "4", "shape": "H10-O1-C2-C3 -88°; O1-C2-C3-C4 -24°; C4-C5-C6-C7 142°; C6-C7-C8-Cl9 107°", "delta_e_ev": 0.059}
{"conformer": "5", "shape": "H10-O1-C2-C3 -52°; O1-C2-C3-C4 87°; C4-C5-C6-C7 146°; C6-C7-C8-Cl9 -117°", "delta_e_ev": 0.102}

**OC[C@H]1C[C@@H]1/C=C/CCl**

{"conformer": "1", "shape": "H10-O1-C2-C3 52°; O1-C2-C3-C4 -153°; C4-C5-C6-C7 -91°; C6-C7-C8-Cl9 -116°", "delta_e_ev": 0.000}
{"conformer": "2", "shape": "H10-O1-C2-C3 52°; O1-C2-C3-C4 -154°; C4-C5-C6-C7 -93°; C6-C7-C8-Cl9 117°", "delta_e_ev": 0.006}
{"conformer": "3", "shape": "H10-O1-C2-C3 -61°; O1-C2-C3-C4 -146°; C4-C5-C6-C7 -36°; C6-C7-C8-Cl9 -117°", "delta_e_ev": 0.053}
{"conformer": "4", "shape": "H10-O1-C2-C3 179°; O1-C2-C3-C4 -34°; C4-C5-C6-C7 -39°; C6-C7-C8-Cl9 -116°", "delta_e_ev": 0.059}
{"conformer": "5", "shape": "H10-O1-C2-C3 -53°; O1-C2-C3-C4 83°; C4-C5-C6-C7 -38°; C6-C7-C8-Cl9 -1°", "delta_e_ev": 0.072}